Computed electron affinities of radicals (isolated molecules, 298.15 K, ±2 kJ/mol):

{"radical": "[NH]c1cc(Cc2ccccc2)no1", "anion": "[NH-]c1cc(Cc2ccccc2)no1", "electron_affinity_kj_per_mol": 209}
{"radical": "[NH]c1cc(Cc2ccccc2)on1", "anion": "[NH-]c1cc(Cc2ccccc2)on1", "electron_affinity_kj_per_mol": 189}
{"radical": "[NH]c1cc(Cl)on1", "anion": "[NH-]c1cc(Cl)on1", "electron_affinity_kj_per_mol": 220}